Computed reaction enthalpies from bond strengths (gas phase, 298.15 K, bond dissociation enthalpies in kJ/mol, ±2 kJ/mol):

C#CCC(C)SC + BrBr (bromine) → CSC(C)Br + C#CCBr: ΔH -13.8 kJ/mol
  broken: C-C in C#CCC(C)SC 299.4, Br-Br in BrBr (bromine) 192.5
  formed: C-Br in CSC(C)Br 269.1, C-Br in C#CCBr 236.6